Isomers of C6H8BrF3O (calculated, gas phase, 298.15 K, ±0.02 eV):

| isomer | enthalpy above the lowest of these (eV) |
| --- | --- |
| FC(F)(F)O[C@@H]1CC[C@@H](Br)C1 | 0.000 |
| FC(F)(F)CC[C@@H](Br)[C@@H]1CO1 | 1.128 |